# Bonds broken and formed (calculated, isolated molecules, 298.15 K, bond dissociation enthalpies in kJ/mol, ±2 kJ/mol)

CC(=O)Nc1nc(C#N)co1 + methane (C) → ethane (CC) + N#Cc1coc(NC=O)n1: ΔH 38.7 kJ/mol
  broken: C-C in CC(=O)Nc1nc(C#N)co1 380.6, C-H in methane (C) 438.0
  formed: C-C in ethane (CC) 376.5, C-H in N#Cc1coc(NC=O)n1 403.4

FC(F)(F)N1CCN(Br)CC1 + hydrogen chloride (Cl) → ClN1CCN(Br)CC1 + fluoroform (FC(F)F): ΔH 144.2 kJ/mol
  broken: N-C in FC(F)(F)N1CCN(Br)CC1 401.2, Cl-H in hydrogen chloride (Cl) 431.1
  formed: N-Cl in ClN1CCN(Br)CC1 242.0, C-H in fluoroform (FC(F)F) 446.1

CS(=O)(=O)c1cccc2cc(CO)[nH]c12 + hydrogen peroxide (OO) → CS(=O)(=O)c1cccc2cc(O)[nH]c12 + OCO: ΔH -245.0 kJ/mol
  broken: C-C in CS(=O)(=O)c1cccc2cc(CO)[nH]c12 450.4, O-O in hydrogen peroxide (OO) 209.5
  formed: C-O in CS(=O)(=O)c1cccc2cc(O)[nH]c12 492.1, C-O in OCO 412.8